**Computed conformers (gas phase, atoms numbered as in the SMILES, hydrogens last, from a machine-learned potential, ±0.004 eV)**

C=C[C@@H]1CC[C@H](N(C)C[N+](=O)[O-])[C@@H]1F

conformer: shape | ΔE (eV)
1: C1-C2-C3-C4 -118°; C5-C6-N7-C8 68°; C6-N7-C9-N10 -68°; N7-C9-N10-O11 -171° | 0.000
2: C1-C2-C3-C4 -118°; C5-C6-N7-C8 64°; C6-N7-C9-N10 -68°; N7-C9-N10-O11 -95° | 0.017
3: C1-C2-C3-C4 -11°; C5-C6-N7-C8 -172°; C6-N7-C9-N10 66°; N7-C9-N10-O11 -87° | 0.075
4: C1-C2-C3-C4 125°; C5-C6-N7-C8 63°; C6-N7-C9-N10 -68°; N7-C9-N10-O11 -94° | 0.092
5: C1-C2-C3-C4 128°; C5-C6-N7-C8 -41°; C6-N7-C9-N10 -67°; N7-C9-N10-O11 93° | 0.166

C=C[C@@H]1CC[C@H](N(C)C[N+](=O)[O-])[C@H]1F

1: C1-C2-C3-C4 -126°; C5-C6-N7-C8 -179°; C6-N7-C9-N10 70°; N7-C9-N10-O11 103° | 0.000
2: C1-C2-C3-C4 124°; C5-C6-N7-C8 61°; C6-N7-C9-N10 -68°; N7-C9-N10-O11 2° | 0.008
3: C1-C2-C3-C4 125°; C5-C6-N7-C8 -177°; C6-N7-C9-N10 69°; N7-C9-N10-O11 100° | 0.033
4: C1-C2-C3-C4 -5°; C5-C6-N7-C8 -47°; C6-N7-C9-N10 -67°; N7-C9-N10-O11 94° | 0.047
5: C1-C2-C3-C4 -124°; C5-C6-N7-C8 66°; C6-N7-C9-N10 141°; N7-C9-N10-O11 102° | 0.151